# Enthalpies of homolysis, calculated (isolated molecules, 298.15 K, ±0.5 kcal/mol)

## CC(C)(C)NC(C(N)=O)C(=O)O

| bond | radicals formed | enthalpy of homolysis (kcal/mol) |
| --- | --- | --- |
| C-C | CC(C)(C)N[CH]C(=O)O + N[C]=O | 71.0 |
| C-C | CC(C)(C)N[CH]C(N)=O + O=[C]O | 77.8 |
| C-N | CC(C)(C)[NH] + NC(=O)[CH]C(=O)O | 80.8 |
| C-H | CC(C)(C)N[C](C(N)=O)C(=O)O + hydrogen atom ([H]) | 84.0 |
| C-N | tert-butyl radical (C[C](C)C) + [NH]C(C(N)=O)C(=O)O | 84.0 |
| C-C | methyl radical ([CH3]) + C[C](C)NC(C(N)=O)C(=O)O | 84.1 |
| N-H | CC(C)(C)[N]C(C(N)=O)C(=O)O + hydrogen atom ([H]) | 101.2 |
| C-H | [CH2]C(C)(C)NC(C(N)=O)C(=O)O + hydrogen atom ([H]) | 102.4 |
| C-N | CC(C)(C)NC([C]=O)C(=O)O + amino radical ([NH2]) | 107.0 |
| O-H | CC(C)(C)NC(C(N)=O)C([O])=O + hydrogen atom ([H]) | 109.4 |
| N-H | CC(C)(C)NC(C([NH])=O)C(=O)O + hydrogen atom ([H]) | 114.9 |
| C-O | CC(C)(C)NC([C]=O)C(N)=O + hydroxyl radical ([OH]) | 115.1 |

## OC(CF)Cc1ccc(F)cc1

| bond | radicals formed | enthalpy of homolysis (kcal/mol) |
| --- | --- | --- |
| C-C | O[CH]CF + [CH2]c1ccc(F)cc1 | 75.0 |
| C-C | O[CH]Cc1ccc(F)cc1 + [CH2]F | 89.0 |
| C-H | OC([CH]c1ccc(F)cc1)CF + hydrogen atom ([H]) | 89.8 |
| C-H | O[C](CF)Cc1ccc(F)cc1 + hydrogen atom ([H]) | 94.6 |
| C-O | hydroxyl radical ([OH]) + FC[CH]Cc1ccc(F)cc1 | 96.7 |
| C-H | OC([CH]F)Cc1ccc(F)cc1 + hydrogen atom ([H]) | 101.3 |
| C-C | [CH2]C(O)CF + Fc1cc[c]cc1 | 104.3 |
| O-H | [O]C(CF)Cc1ccc(F)cc1 + hydrogen atom ([H]) | 107.5 |
| C-H | OC(CF)Cc1[c]cc(F)cc1 + hydrogen atom ([H]) | 112.8 |
| C-F | [CH2]C(O)Cc1ccc(F)cc1 + fluorine atom ([F]) | 113.2 |
| C-H | OC(CF)Cc1c[c]c(F)cc1 + hydrogen atom ([H]) | 115.2 |
| C-F | OC(CF)Cc1cc[c]cc1 + fluorine atom ([F]) | 126.5 |

## CC(=O)Nc1cc(C(N)=O)ccn1

| bond | radicals formed | enthalpy of homolysis (kcal/mol) |
| --- | --- | --- |
| C-N | acetyl radical (C[C]=O) + [NH]c1cc(C(N)=O)ccn1 | 88.3 |
| C-C | methyl radical ([CH3]) + NC(=O)c1ccnc(N[C]=O)c1 | 89.3 |
| C-H | [CH2]C(=O)Nc1cc(C(N)=O)ccn1 + hydrogen atom ([H]) | 97.9 |
| C-C | CC(=O)Nc1c[c]ccn1 + N[C]=O | 100.2 |
| C-N | CC(=O)Nc1cc([C]=O)ccn1 + amino radical ([NH2]) | 100.5 |
| N-H | CC(=O)[N]c1cc(C(N)=O)ccn1 + hydrogen atom ([H]) | 105.2 |
| C-H | CC(=O)Nc1cc(C(N)=O)c[c]n1 + hydrogen atom ([H]) | 108.6 |
| C-H | CC(=O)Nc1[c]c(C(N)=O)ccn1 + hydrogen atom ([H]) | 111.4 |
| C-N | CC([NH])=O + NC(=O)c1c[c]ncc1 | 112.1 |
| N-H | CC(=O)Nc1cc(C([NH])=O)ccn1 + hydrogen atom ([H]) | 112.5 |
| C-H | CC(=O)Nc1cc(C(N)=O)[c]cn1 + hydrogen atom ([H]) | 114.7 |

## NCN1CCOC(c2ccccc2)C1

| bond | radicals formed | enthalpy of homolysis (kcal/mol) |
| --- | --- | --- |
| C-N | [CH2]N + c1ccc(C2C[N]CCO2)cc1 | 76.6 |
| C-N | amino radical ([NH2]) + [CH2]N1CCOC(c2ccccc2)C1 | 81.1 |
| C-H | NCN1CCO[C](c2ccccc2)C1 + hydrogen atom ([H]) | 86.6 |
| C-H | NCN1[CH]COC(c2ccccc2)C1 + hydrogen atom ([H]) | 92.5 |
| C-H | N[CH]N1CCOC(c2ccccc2)C1 + hydrogen atom ([H]) | 92.6 |
| C-H | NCN1[CH]C(c2ccccc2)OCC1 + hydrogen atom ([H]) | 92.9 |
| C-H | NCN1C[CH]OC(c2ccccc2)C1 + hydrogen atom ([H]) | 97.6 |
| N-H | [NH]CN1CCOC(c2ccccc2)C1 + hydrogen atom ([H]) | 101.1 |
| C-C | NCN1C[CH]OCC1 + phenyl radical ([c]1ccccc1) | 101.5 |
| C-H | NCN1CCOC(c2c[c]ccc2)C1 + hydrogen atom ([H]) | 112.4 |
| C-H | NCN1CCOC(c2cc[c]cc2)C1 + hydrogen atom ([H]) | 112.8 |
| C-H | NCN1CCOC(c2[c]cccc2)C1 + hydrogen atom ([H]) | 113.4 |

## C=Cc1ccc(OC)nc1

| bond | radicals formed | enthalpy of homolysis (kcal/mol) |
| --- | --- | --- |
| C-O | C=Cc1ccc([O])nc1 + methyl radical ([CH3]) | 69.6 |
| C-H | [CH2]Oc1ccc(C=C)cn1 + hydrogen atom ([H]) | 98.4 |
| C-H | C=[C]c1ccc(OC)nc1 + hydrogen atom ([H]) | 104.2 |
| C-O | C=Cc1cc[c]nc1 + methoxy radical (C[O]) | 105.0 |
| C-H | C=Cc1[c]nc(OC)cc1 + hydrogen atom ([H]) | 107.7 |
| C-H | [CH]=Cc1ccc(OC)nc1 + hydrogen atom ([H]) | 111.8 |
| C-H | C=Cc1[c]cc(OC)nc1 + hydrogen atom ([H]) | 112.0 |
| C-H | C=Cc1c[c]c(OC)nc1 + hydrogen atom ([H]) | 114.5 |
| C-C | vinyl radical ([CH]=C) + COc1cc[c]cn1 | 118.0 |

## Clc1ccc2cccc(-c3ccccc3)c2c1

| bond | radicals formed | enthalpy of homolysis (kcal/mol) |
| --- | --- | --- |
| C-Cl | chlorine atom ([Cl]) + [c]1ccc2cccc(-c3ccccc3)c2c1 | 96.5 |
| C-H | Clc1ccc2cccc(-c3c[c]ccc3)c2c1 + hydrogen atom ([H]) | 112.1 |
| C-H | Clc1ccc2cccc(-c3[c]cccc3)c2c1 + hydrogen atom ([H]) | 112.5 |
| C-H | Clc1c[c]c2cccc(-c3ccccc3)c2c1 + hydrogen atom ([H]) | 112.6 |
| C-H | Clc1ccc2c[c]cc(-c3ccccc3)c2c1 + hydrogen atom ([H]) | 112.8 |
| C-H | Clc1ccc2cccc(-c3cc[c]cc3)c2c1 + hydrogen atom ([H]) | 112.9 |
| C-H | Clc1ccc2cc[c]c(-c3ccccc3)c2c1 + hydrogen atom ([H]) | 113.2 |
| C-H | Clc1ccc2[c]ccc(-c3ccccc3)c2c1 + hydrogen atom ([H]) | 113.3 |
| C-H | Clc1[c]cc2cccc(-c3ccccc3)c2c1 + hydrogen atom ([H]) | 114.5 |
| C-H | Clc1[c]c2c(-c3ccccc3)cccc2cc1 + hydrogen atom ([H]) | 115.0 |
| C-C | Clc1ccc2ccc[c]c2c1 + phenyl radical ([c]1ccccc1) | 116.9 |

## CC(=O)NC=CCCN

| bond | radicals formed | enthalpy of homolysis (kcal/mol) |
| --- | --- | --- |
| C-C | [CH2]C=CNC(C)=O + [CH2]N | 68.3 |
| C-H | CC(=O)NC=C[CH]CN + hydrogen atom ([H]) | 82.9 |
| C-N | acetyl radical (C[C]=O) + [NH]C=CCCN | 84.0 |
| C-N | [CH2]CC=CNC(C)=O + amino radical ([NH2]) | 89.1 |
| C-C | methyl radical ([CH3]) + NCCC=CN[C]=O | 89.1 |
| C-H | CC(=O)NC=CC[CH]N + hydrogen atom ([H]) | 93.5 |
| N-H | CC(=O)[N]C=CCCN + hydrogen atom ([H]) | 96.0 |
| C-H | [CH2]C(=O)NC=CCCN + hydrogen atom ([H]) | 98.5 |
| N-H | CC(=O)NC=CCC[NH] + hydrogen atom ([H]) | 101.9 |
| C-C | [CH]=CNC(C)=O + [CH2]CN | 105.2 |
| C-H | CC(=O)N[C]=CCCN + hydrogen atom ([H]) | 109.6 |
| C-H | CC(=O)NC=[C]CCN + hydrogen atom ([H]) | 110.3 |
| C-N | CC([NH])=O + [CH]=CCCN | 112.6 |

## CCC(=O)N(C)COC(C)=O

| bond | radicals formed | enthalpy of homolysis (kcal/mol) |
| --- | --- | --- |
| C-O | [CH2]N(C)C(=O)CC + CC([O])=O | 82.9 |
| C-C | ethyl radical ([CH2]C) + CC(=O)OCN(C)[C]=O | 86.2 |
| C-C | methyl radical ([CH3]) + [CH2]C(=O)N(C)COC(C)=O | 87.1 |
| C-N | CCC(=O)[N]COC(C)=O + methyl radical ([CH3]) | 90.2 |
| C-N | CC[C]=O + C[N]COC(C)=O | 91.2 |
| C-N | CCC(=O)[N]C + [CH2]OC(C)=O | 91.5 |
| C-C | CCC(=O)N(C)CO[C]=O + methyl radical ([CH3]) | 93.9 |
| C-H | C[CH]C(=O)N(C)COC(C)=O + hydrogen atom ([H]) | 94.4 |
| C-H | [CH2]N(COC(C)=O)C(=O)CC + hydrogen atom ([H]) | 94.5 |
| C-H | CCC(=O)N(C)[CH]OC(C)=O + hydrogen atom ([H]) | 97.3 |
| C-H | [CH2]C(=O)OCN(C)C(=O)CC + hydrogen atom ([H]) | 98.5 |
| C-O | CCC(=O)N(C)C[O] + acetyl radical (C[C]=O) | 98.9 |
| C-H | [CH2]CC(=O)N(C)COC(C)=O + hydrogen atom ([H]) | 101.8 |